# Tautomers, calculated (gas phase, 298.15 K, ±0.7 kcal/mol)

tautomer A: tautomer B, ΔH (A to B) (kcal/mol), ΔG (A to B) (kcal/mol), B at equilibrium (%)
C=C(O)NC(O)CC#CC: CC#CCC(O)NC(C)=O, -25.6, -26.3, >99
CC#CCC(O)N=C(C)O: CC#CCC(O)NC(C)=O, -12.6, -13.6, >99
C=C(O)OCC(=O)c1cccc(OC(C)=O)c1: CC(=O)OCC(=O)c1cccc(OC(C)=O)c1, -28.2, -28.1, >99
CC(=O)OC=C(O)c1cccc(OC(C)=O)c1: CC(=O)OCC(=O)c1cccc(OC(C)=O)c1, -9.6, -8.6, >99
C=C(O)OC=C(O)c1cccc(OC(C)=O)c1: CC(=O)OCC(=O)c1cccc(OC(C)=O)c1, -35.5, -35.1, >99
C=C(O)Oc1cccc(C(O)=COC(C)=O)c1: CC(=O)OCC(=O)c1cccc(OC(C)=O)c1, -33.9, -33.4, >99